Distorted molecules: computed positions (Å) and forces (eV/Å, ±0.009); atoms in the order of the SMILES, hydrogens last

# CCNC(=O)[C@@H](N)[C@@H]1CO1

Energy above the relaxed shape: 5.13 eV

{"atoms": ["C", "C", "N", "C", "O", "C", "N", "C", "C", "O", "H", "H", "H", "H", "H", "H", "H", "H", "H", "H", "H", "H"],
 "positions": [[2.07, 0.63, -2.03], [0.56, 0.27, -2.3], [-0.19, -0.3, -1.25], [-0.85, 0.55, -0.53], [-0.94, 1.67, -0.52], [-1.5, 0.08, 0.86], [-1.41, -1.54, 0.69], [-0.5, 0.31, 2.04], [0.59, -0.39, 2.43], [-0.75, -0.41, 3.19], [2.54, -0.29, -1.68], [1.95, 1.42, -1.19], [2.54, 1.06, -2.96], [0.64, -0.39, -3.14], [-0.12, 1.05, -2.82], [0.02, -1.2, -0.9], [-2.33, 0.34, 0.94], [-2.23, -1.91, 0.18], [-1.5, -1.89, 1.68], [-0.73, 1.55, 2.1], [1.39, 0.05, 3.14], [1.02, -1.15, 1.96]],
 "forces": [[-2.06, 2.13, 1.04], [0.31, 0.93, -3.74], [1.19, 0.23, -1.94], [-2.01, -7.27, 6.93], [0.0, 11.0, -2.9], [16.2, -10.92, -3.47], [-1.36, 0.9, 1.96], [-6.49, 7.43, -2.7], [2.58, 2.49, 5.36], [1.45, -1.24, -0.41], [0.31, 0.31, -0.03], [1.12, -1.17, -1.29], [-0.54, -0.61, 1.33], [-0.29, -1.12, -0.18], [1.61, -0.49, 1.48], [-0.22, -1.13, 0.69], [-13.22, 4.69, 1.75], [0.62, 0.51, 0.52], [-0.02, 0.27, -1.52], [1.69, -2.89, 0.59], [-1.55, -0.1, -1.4], [0.68, -3.95, -2.06]]}

Bond to hydrogen, length, relaxed length, force on H away from its neighbour:
C1–H11 1.09 1.09 -0.14
C1–H12 1.16 1.09 -1.85
C1–H13 1.13 1.09 -1.56
C2–H14 1.07 1.08 0.81
C2–H15 1.16 1.09 -1.94
N3–H16 0.99 1.00 1.23
C6–H17 0.87 1.10 14.12
N7–H18 1.03 1.01 -0.93
N7–H19 1.05 1.02 -1.52
C8–H20 1.26 1.09 -3.12
C9–H21 1.16 1.07 -1.97
C9–H22 0.99 1.08 4.30

# O=C(CCF)OCc1ccncc1

Energy above the relaxed shape: 10.88 eV

{"atoms": ["O", "C", "C", "C", "F", "O", "C", "C", "C", "C", "N", "C", "C", "H", "H", "H", "H", "H", "H", "H", "H", "H", "H"],
 "positions": [[1.7, 0.49, 0.81], [1.46, 0.1, -0.06], [2.28, 0.14, -1.42], [3.91, 0.45, -0.75], [4.37, -0.7, -0.17], [0.54, -1.22, -0.31], [-0.46, -1.23, 0.75], [-1.51, -0.42, 0.56], [-1.53, 0.82, 1.19], [-2.78, 1.51, 0.93], [-3.76, 1.15, 0.24], [-3.61, -0.11, -0.39], [-2.29, -0.91, -0.35], [2.13, 0.76, -1.99], [2.44, -0.84, -1.93], [4.32, 0.78, -1.74], [3.88, 1.29, -0.17], [0.26, -1.2, 1.81], [-0.55, -2.42, 0.68], [-0.82, 1.05, 1.97], [-2.87, 2.45, 1.38], [-4.38, -0.44, -1.06], [-2.33, -1.68, -0.72]],
 "forces": [[6.45, 13.61, 29.72], [-6.52, -16.6, -32.11], [5.81, -10.67, 12.16], [-3.52, -1.5, -4.81], [0.2, 0.75, -0.3], [0.24, 3.65, 1.06], [10.07, -8.51, 3.32], [1.14, 3.64, 2.38], [-3.54, 0.01, -0.71], [5.38, 0.43, 2.61], [-2.74, -4.66, -3.71], [3.7, 0.59, 0.26], [-9.36, 16.86, 4.39], [-3.02, 11.1, -9.74], [-0.75, 0.61, 0.81], [1.0, -1.0, 0.92], [0.03, 1.53, 2.18], [-2.42, 0.57, -2.41], [-1.14, 2.44, 0.66], [-0.13, 0.26, -0.34], [-0.26, 1.76, 0.91], [-0.68, -0.03, -0.08], [0.07, -14.83, -7.19]]}

Bond to hydrogen, length, relaxed length, force on H away from its neighbour:
C3–H14 0.86 1.09 15.06
C3–H15 1.12 1.09 -1.01
C4–H16 1.12 1.09 -0.74
C4–H17 1.02 1.08 2.50
C7–H18 1.28 1.09 -3.34
C7–H19 1.20 1.09 -2.38
C9–H20 1.08 1.08 -0.28
C10–H21 1.05 1.08 2.00
C12–H22 1.07 1.09 0.55
C13–H23 0.86 1.08 16.46